Tautomeric equilibria (computed, gas phase, 298.15 K, ±1.4 to 4 kJ/mol):

tautomer A: tautomer B, ΔH (A to B) (kJ/mol), ΔG (A to B) (kJ/mol)
O=CC(CCc1cn[nH]c1)n1cnc(S(=O)(=O)c2cccnc2)n1: O=S(=O)(c1cccnc1)c1ncn(C(=CO)CCc2cn[nH]c2)n1, 20, 20
O=[N+]([O-])C1CCCC(Br)C1: [O-][N+](O)=C1CCCC(Br)C1, 50, 48
CC(=O)NC(N)C(=O)OCCl: CC(=O)NC(N)=C(O)OCCl, 65, 69
CC(=O)NC(N)C(=O)OCCl: CC(O)=NC(N)=C(O)OCCl, 121, 124
CC(=O)NC(N)C(=O)OCCl: C=C(O)NC(N)=C(O)OCCl, 185, 190
CC(=O)NC(N)C(=O)OCCl: C=C(O)N=C(N)C(O)OCCl, 114, 120
Nc1cnc(O)[nH]1: Nc1c[nH]c(O)n1, -9, -7
Nc1cnc(O)[nH]1: Nc1c[nH]c(=O)[nH]1, -36, -35
NCCC(=O)Nc1cccc(O)c1: NCCC(=O)N=C1C=CCC(O)=C1, 119, 116
NCCC(=O)Nc1cccc(O)c1: NCC=C(O)N=C1C=CCC(=O)C1, 166, 164
NCCC(=O)Nc1cccc(O)c1: NCCC(=O)N=C1C=C(O)C=CC1, 126, 123
NCCC(=O)Nc1cccc(O)c1: NCCC(O)=NC1=CC=CC(=O)C1, 116, 113
CSc1cc(OC(C)=O)cc(C2CC2)c1: C=C(O)Oc1cc(SC)cc(C2CC2)c1, 104, 106
O=CC1CN(Cc2ccccc2)CCO1: OC=C1CN(Cc2ccccc2)CCO1, 31, 33
CSc1cc2cccc(OC(C)=O)c2[nH]1: C=C(O)Oc1cccc2cc(SC)[nH]c12, 107, 109
CC(C)CC(=O)F: CC(C)C=C(O)F, 102, 99
NCC(=O)c1cccc(CO)c1: N=CC(O)c1cccc(CO)c1, 37, 41
NCC(=O)c1cccc(CO)c1: NC=C(O)c1cccc(CO)c1, 28, 30
O=C(O)COC(=O)C=Cc1ccc(F)cc1: O=C(C=Cc1ccc(F)cc1)OC=C(O)O, 105, 106